Deprotonation enthalpies (computed, gas phase, 298.15 K, from a machine-learned potential, ±2 kJ/mol)

O=C(O)CC#CCc1ccco1

ion formed	atom	deprotonation enthalpy (kJ/mol)
O=C([O-])CC#CCc1ccco1	O	1406
O=C(O)[CH-]C#CCc1ccco1	C	1459

OCCc1cnnnc1

ion formed	atom	deprotonation enthalpy (kJ/mol)
[O-]CCc1cnnnc1	O	1494